Calculated electron affinities of radicals (isolated molecules, 298.15 K, ±2 kJ/mol)

{"radical": "[CH2]C(=O)OC1CC(C2CC2)CO1", "anion": "[CH2-]C(=O)OC1CC(C2CC2)CO1", "electron_affinity_kj_per_mol": 181.9}
{"radical": "[CH2]C(=O)OC1CC(CN)CO1", "anion": "[CH2-]C(=O)OC1CC(CN)CO1", "electron_affinity_kj_per_mol": 195.6}
{"radical": "CC(=O)OC1CC(C[NH])CO1", "anion": "CC(=O)OC1CC(C[NH-])CO1", "electron_affinity_kj_per_mol": 118.7}
{"radical": "[CH2]C(=O)OC1CC(CO)CO1", "anion": "[CH2-]C(=O)OC1CC(CO)CO1", "electron_affinity_kj_per_mol": 197.7}
{"radical": "CC(=O)OC1CC(C[O])CO1", "anion": "CC(=O)OC1CC(C[O-])CO1", "electron_affinity_kj_per_mol": 232.1}
{"radical": "[CH2]C(=O)OC1CC(Cc2ccccc2)CO1", "anion": "[CH2-]C(=O)OC1CC(Cc2ccccc2)CO1", "electron_affinity_kj_per_mol": 201.9}
{"radical": "[CH2]C(=O)OC1CC(Cl)CO1", "anion": "[CH2-]C(=O)OC1CC(Cl)CO1", "electron_affinity_kj_per_mol": 204.9}
{"radical": "[CH2]C(=O)OC1CC(O)CO1", "anion": "[CH2-]C(=O)OC1CC(O)CO1", "electron_affinity_kj_per_mol": 210.0}
{"radical": "CC(=O)OC1CC([O])CO1", "anion": "CC(=O)OC1CC([O-])CO1", "electron_affinity_kj_per_mol": 229.5}